Calculated conformers of NC(=O)CC(=O)[C@H](O)CCl (isolated molecules, atoms numbered as in the SMILES, hydrogens last, ±0.1 kcal/mol)

conformer: shape, relative energy (kcal/mol)
1: H11-N1-C2-O3 -2°; N1-C2-C4-C5 -123°; C2-C4-C5-O6 100°; C4-C5-C7-O8 7°; C5-C7-O8-H16 52°; hydrogen bond O8-H···O3 1.83 Å, 0.00
2: H11-N1-C2-O3 170°; N1-C2-C4-C5 99°; C2-C4-C5-O6 -103°; C4-C5-C7-O8 -4°; C5-C7-O8-H16 -52°; hydrogen bond O8-H···O3 1.89 Å, 0.61
3: H11-N1-C2-O3 -165°; N1-C2-C4-C5 -61°; C2-C4-C5-O6 77°; C4-C5-C7-O8 -174°; C5-C7-O8-H16 -15°; hydrogen bond O8-H···O6 2.06 Å, 0.78
4: H11-N1-C2-O3 179°; N1-C2-C4-C5 117°; C2-C4-C5-O6 -124°; C4-C5-C7-O8 175°; C5-C7-O8-H16 1°; hydrogen bond O8-H···O6 2.00 Å, 1.16
5: H11-N1-C2-O3 -176°; N1-C2-C4-C5 -117°; C2-C4-C5-O6 108°; C4-C5-C7-O8 -12°; C5-C7-O8-H16 67°; hydrogen bond O8-H···O3 1.88 Å, 1.62